Isomers of C4H5N3O3S, calculated (isolated molecules, 298.15 K, from a machine-learned potential, ±0.5 kcal/mol)

{"isomer": "C=C(c1nnon1)S(C)(=O)=O", "delta_h_relative_to_the_lowest_isomer_listed_kcal_per_mol": 74.6}
{"isomer": "COc1c(N)nsc1[N+](=O)[O-]", "delta_h_relative_to_the_lowest_isomer_listed_kcal_per_mol": 73.7}
{"isomer": "O=[N+]([O-])[C@@H](O)Cc1csnn1", "delta_h_relative_to_the_lowest_isomer_listed_kcal_per_mol": 69.8}
{"isomer": "CSCOC(=O)c1nnon1", "delta_h_relative_to_the_lowest_isomer_listed_kcal_per_mol": 57.5}
{"isomer": "NS(=O)(=O)C(=O)n1ccnc1", "delta_h_relative_to_the_lowest_isomer_listed_kcal_per_mol": 5.8}
{"isomer": "CS(=O)(=O)c1ncnc(O)n1", "delta_h_relative_to_the_lowest_isomer_listed_kcal_per_mol": 0.0}